## Isomers of C7H12BrN3S (calculated, isolated molecules, 298.15 K, ±0.9 kJ/mol)

isomer                             ΔH relative to the lowest isomer listed (kJ/mol)
CC[C@@](C)(c1nc[nH]n1)[C@@H](S)Br  0
CC[C@@](C)(c1nc[nH]n1)[C@H](S)Br   1